Reaction energies (calculated, gas phase, 298.15 K, from a machine-learned potential, ±0.7 kcal/mol)

| reaction | type | heat of reaction (kcal/mol) |
| --- | --- | --- |
| OCCC1CC1C(O)CC(F)(F)F ⇌ OCCC1CC1C=CC(F)(F)F + O | reverse of the addition of water to the C=C bond | 11.4 |
| OCCC1CC1CCC(F)(F)F ⇌ OCCC1CC1C=CC(F)(F)F + [H][H] | reverse of the hydrogenation of the C=C bond | 29.7 |
| CC(C=CC(F)(F)F)CCCO ⇌ OCCC1CC1C=CC(F)(F)F + [H][H] | reverse of the opening of the three-membered ring with hydrogen | 34.0 |
| OC(Cl)CC1CC1C=CC(F)(F)F + Cl ⇌ OCCC1CC1C=CC(F)(F)F + ClCl | reverse of the chlorination of a saturated carbon | 33.1 |
| OCCC1C(Cl)C1C=CC(F)(F)F + Cl ⇌ OCCC1CC1C=CC(F)(F)F + ClCl | reverse of the chlorination of a saturated carbon | 26.5 |
| C=CC1CC1C=CC(F)(F)F + O ⇌ OCCC1CC1C=CC(F)(F)F | reverse of the loss of water | -9.5 |
| O=CCC1CC1C=CC(F)(F)F + [H][H] ⇌ OCCC1CC1C=CC(F)(F)F | reverse of the loss of hydrogen from the alcohol | -18.4 |
| OCCC1CC1CC(Cl)C(F)(F)F ⇌ OCCC1CC1C=CC(F)(F)F + Cl | reverse of the addition of hydrogen chloride to the C=C bond | 13.3 |